Calculated bonds broken and formed (isolated molecules, 298.15 K, bond dissociation enthalpies in kJ/mol, from a machine-learned potential, ±2 kJ/mol):

Sc1ccc2c(Cl)c[nH]c2c1 + ClCl → Cl + Sc1ccc2c(Cl)c[nH]c2c1Cl
Broken: H-C in Sc1ccc2c(Cl)c[nH]c2c1 477.1, Cl-Cl in ClCl 242.0
Formed: H-Cl in Cl 431.1, C-Cl in Sc1ccc2c(Cl)c[nH]c2c1Cl 414.1
ΔH = 719.1 - 845.2 = -126.1 kJ/mol